# Bonds broken and formed, computed (gas phase, 298.15 K, bond dissociation enthalpies in kcal/mol, from a machine-learned potential, ±0.5 kcal/mol)

CCc1csc(N)n1 + chlorine, ClCl -> Nc1nc(CCl)cs1 + chloromethane, CCl
Broken: C-C in CCc1csc(N)n1 77.2, Cl-Cl in chlorine, ClCl 57.8
Formed: C-Cl in Nc1nc(CCl)cs1 70.3, C-Cl in chloromethane, CCl 83.6
ΔH = 135.0 - 153.9 = -18.9 kcal/mol